# Calculated conformers (gas phase, atoms numbered as in the SMILES, hydrogens last, from a machine-learned potential, ±0.1 kcal/mol)

## C#CCc1cc(NN)c(F)c([P@](C)[C@@H](N)P(C)C)c1S

conformer,shape,ΔE (kcal/mol)
1,C2-C3-C4-C5 3°; C5-C6-N7-N8 -24°; C6-N7-N8-H26 -35°; C9-C11-P12-C13 5°; C11-P12-C14-N15 -96°,0.00
2,C2-C3-C4-C5 2°; C5-C6-N7-N8 -24°; C6-N7-N8-H26 -35°; C9-C11-P12-C13 104°; C11-P12-C14-N15 71°,0.39
3,C2-C3-C4-C5 -103°; C5-C6-N7-N8 -25°; C6-N7-N8-H26 148°; C9-C11-P12-C13 53°; C11-P12-C14-N15 167°,0.65
4,C2-C3-C4-C5 2°; C5-C6-N7-N8 -25°; C6-N7-N8-H26 83°; C9-C11-P12-C13 -1°; C11-P12-C14-N15 -108°,1.28
5,C2-C3-C4-C5 109°; C5-C6-N7-N8 -23°; C6-N7-N8-H26 148°; C9-C11-P12-C13 0°; C11-P12-C14-N15 -111°,2.82

## C#CCc1cc(O)ccn1

conformer,shape,ΔE (kcal/mol)
1,C2-C3-C4-C5 0°; C5-C6-O7-H15 0°,0.00
2,C2-C3-C4-C5 -1°; C5-C6-O7-H15 -180°,0.37

## C#CCc1cccc(OCC)c1C(N)=O

conformer,shape,ΔE (kcal/mol)
1,C2-C3-C4-C5 13°; C7-C8-O9-C10 6°; C8-O9-C10-C11 178°; C8-C12-C13-N14 -47°; C12-C13-N14-H27 171°,0.00
2,C2-C3-C4-C5 112°; C7-C8-O9-C10 5°; C8-O9-C10-C11 177°; C8-C12-C13-N14 -47°; C12-C13-N14-H27 172°,0.84
3,C2-C3-C4-C5 12°; C7-C8-O9-C10 97°; C8-O9-C10-C11 179°; C8-C12-C13-N14 -41°; C12-C13-N14-H27 20°,1.16
4,C2-C3-C4-C5 12°; C7-C8-O9-C10 70°; C8-O9-C10-C11 69°; C8-C12-C13-N14 -44°; C12-C13-N14-H27 173°,1.42

## C#CCc1ccccc1NN

conformer,shape,ΔE (kcal/mol)
1,C2-C3-C4-C5 115°; C8-C9-N10-N11 -16°; C9-N10-N11-H20 80°,0.00
2,C2-C3-C4-C5 115°; C8-C9-N10-N11 -13°; C9-N10-N11-H20 -92°,0.66
3,C2-C3-C4-C5 2°; C8-C9-N10-N11 19°; C9-N10-N11-H20 36°,1.18
4,C2-C3-C4-C5 -3°; C8-C9-N10-N11 -15°; C9-N10-N11-H20 -90°,2.47
5,C2-C3-C4-C5 -89°; C8-C9-N10-N11 113°; C9-N10-N11-H20 -25°,2.61

## C#CCc1cncc(COc2ccccc2)c1

conformer,shape,ΔE (kcal/mol)
1,C2-C3-C4-C5 -145°; C7-C8-C9-O10 169°; C8-C9-O10-C11 -74°; C9-O10-C11-C12 -178°,0.00
2,C2-C3-C4-C5 -149°; C7-C8-C9-O10 -151°; C8-C9-O10-C11 70°; C9-O10-C11-C12 -177°,0.03
3,C2-C3-C4-C5 154°; C7-C8-C9-O10 146°; C8-C9-O10-C11 -73°; C9-O10-C11-C12 -1°,0.04
4,C2-C3-C4-C5 -98°; C7-C8-C9-O10 -151°; C8-C9-O10-C11 72°; C9-O10-C11-C12 2°,0.47
5,C2-C3-C4-C5 150°; C7-C8-C9-O10 -33°; C8-C9-O10-C11 -72°; C9-O10-C11-C12 -3°,0.51

## C#CCc1cncc2c(C(=O)N[C@]3(O)C[C@]3(SC)P(C)C)c[nH]c12

conformer,shape,ΔE (kcal/mol)
1,C2-C3-C4-C5 -138°; C8-C9-C10-O11 22°; C9-C10-N12-C13 -168°; C10-N12-C13-O14 -62°; N12-C13-O14-H31 55°; hydrogen bond O14-H···O11 2.07 Å,0.00
2,C2-C3-C4-C5 -140°; C8-C9-C10-O11 -16°; C9-C10-N12-C13 -172°; C10-N12-C13-O14 -64°; N12-C13-O14-H31 58°; hydrogen bond O14-H···O11 2.08 Å,0.47
3,C2-C3-C4-C5 136°; C8-C9-C10-O11 -156°; C9-C10-N12-C13 -179°; C10-N12-C13-O14 -52°; N12-C13-O14-H31 58°; hydrogen bond O14-H···O11 2.03 Å,0.57
4,C2-C3-C4-C5 -136°; C8-C9-C10-O11 168°; C9-C10-N12-C13 176°; C10-N12-C13-O14 55°; N12-C13-O14-H31 -57°; hydrogen bond O14-H···O11 1.98 Å,0.65
5,C2-C3-C4-C5 138°; C8-C9-C10-O11 11°; C9-C10-N12-C13 172°; C10-N12-C13-O14 59°; N12-C13-O14-H31 -59°; hydrogen bond O14-H···O11 2.01 Å,1.34